**Conformers (computed, isolated molecules, atoms numbered as in the SMILES, hydrogens last, from a machine-learned potential, ±0.1 kcal/mol)**

CO/C(O)=C/C(=O)COC(C)=O

| conformer | shape | ΔE (kcal/mol) |
| --- | --- | --- |
| 1 | C1-O2-C3-O4 1°; O2-C3-O4-H16 -179°; C3-C5-C6-O7 1°; C5-C6-C8-O9 173°; C6-C8-O9-C10 -72°; hydrogen bond O4-H···O7 1.50 Å | 0.00 |
| 2 | C1-O2-C3-O4 -179°; O2-C3-O4-H16 -180°; C3-C5-C6-O7 -2°; C5-C6-C8-O9 -7°; C6-C8-O9-C10 -82°; hydrogen bond O4-H···O7 1.56 Å | 1.05 |
| 3 | C1-O2-C3-O4 179°; O2-C3-O4-H16 -179°; C3-C5-C6-O7 0°; C5-C6-C8-O9 174°; C6-C8-O9-C10 -72°; hydrogen bond O4-H···O7 1.59 Å | 1.07 |

CO/C(O)=C\C(=O)COC(C)=O

| conformer | shape | ΔE (kcal/mol) |
| --- | --- | --- |
| 1 | C1-O2-C3-O4 152°; O2-C3-O4-H16 -10°; C3-C5-C6-O7 -17°; C5-C6-C8-O9 -175°; C6-C8-O9-C10 69° | 0.00 |
| 2 | C1-O2-C3-O4 9°; O2-C3-O4-H16 -178°; C3-C5-C6-O7 180°; C5-C6-C8-O9 -180°; C6-C8-O9-C10 -75° | 0.71 |
| 3 | C1-O2-C3-O4 -3°; O2-C3-O4-H16 179°; C3-C5-C6-O7 169°; C5-C6-C8-O9 -61°; C6-C8-O9-C10 145° | 2.22 |
| 4 | C1-O2-C3-O4 0°; O2-C3-O4-H16 180°; C3-C5-C6-O7 180°; C5-C6-C8-O9 -180°; C6-C8-O9-C10 180° | 2.77 |